Computed electron affinities of radicals (gas phase, 298.15 K, from a machine-learned potential, ±1.8 kJ/mol)

radical: anion; electron affinity (kJ/mol)
- C=CC=CC=C[NH]: C=CC=CC=C[NH-]; 157